# Vibrations, calculated (isolated molecules, harmonic)

## C=CCC=C=CCCOC, C9H14O

Frequencies (harmonic, cm-1): 21, 38, 75, 87, 100, 118, 198, 200, 231, 279, 337, 355, 407, 522, 538, 561, 653, 761, 808, 879, 905, 910, 935, 954, 1012, 1026, 1042, 1080, 1102, 1135, 1156, 1176, 1187, 1209, 1244, 1254, 1274, 1297, 1319, 1332, 1367, 1418, 1456, 1464, 1476, 1481, 1483, 1500, 1512, 1528, 1691, 2024, 2976, 2994, 3012, 3036, 3047, 3050, 3086, 3102, 3140, 3141, 3143, 3152, 3160, 3235
Zero-point energy: 130.6 kcal/mol
Entropy at 298.15 K (vibrations below 60 cm^-1 counted as 60): 459.9 J/(mol K)
Rotational constants (GHz): 3.331, 0.388, 0.376

## C=CCC=C=CCCl, C7H9Cl

Frequencies (harmonic, cm-1): 39, 44, 81, 122, 171, 212, 292, 380, 430, 527, 554, 651, 706, 771, 873, 896, 922, 939, 956, 1010, 1025, 1069, 1133, 1158, 1192, 1246, 1279, 1300, 1321, 1338, 1456, 1459, 1484, 1492, 1691, 2025, 3041, 3092, 3094, 3143, 3147, 3157, 3157, 3170, 3238
Zero-point energy: 86.5 kcal/mol
Entropy at 298.15 K (vibrations below 60 cm^-1 counted as 60): 407.2 J/(mol K)
Rotational constants (GHz): 5.676, 0.490, 0.470

## C=CCC=C=CC[N+](=O)[O-], C7H9NO2

Frequencies (harmonic, cm-1): 22, 35, 40, 92, 134, 155, 212, 267, 341, 468, 513, 527, 558, 588, 649, 715, 772, 889, 905, 929, 937, 942, 974, 1020, 1037, 1076, 1114, 1158, 1218, 1222, 1303, 1327, 1338, 1363, 1407, 1453, 1466, 1480, 1482, 1615, 1692, 2032, 3030, 3074, 3099, 3147, 3150, 3161, 3172, 3189, 3243
Zero-point energy: 94.0 kcal/mol
Entropy at 298.15 K (vibrations below 60 cm^-1 counted as 60): 434.1 J/(mol K)
Rotational constants (GHz): 3.268, 0.477, 0.462

## C=CCC=C=CC[SiH3], C7H12Si

Frequencies (harmonic, cm-1): 33, 43, 74, 101, 139, 177, 196, 268, 374, 420, 498, 525, 550, 621, 649, 709, 781, 843, 889, 904, 936, 944, 948, 965, 966, 982, 1021, 1046, 1132, 1156, 1166, 1196, 1246, 1295, 1320, 1335, 1446, 1456, 1463, 1482, 1691, 2020, 2245, 2248, 2255, 3035, 3041, 3086, 3099, 3137, 3139, 3142, 3154, 3236
Zero-point energy: 101.2 kcal/mol
Entropy at 298.15 K (vibrations below 60 cm^-1 counted as 60): 428.6 J/(mol K)
Rotational constants (GHz): 4.732, 0.521, 0.492

## C=CCC=C=CCc1ccc(F)cc1, C13H13F

Frequencies (harmonic, cm-1): 10, 26, 40, 57, 105, 150, 170, 205, 247, 297, 325, 372, 421, 423, 480, 503, 529, 541, 574, 611, 645, 722, 731, 799, 830, 840, 853, 864, 904, 914, 938, 953, 956, 980, 1017, 1027, 1035, 1041, 1100, 1111, 1150, 1176, 1196, 1223, 1228, 1264, 1297, 1320, 1325, 1326, 1344, 1359, 1448, 1449, 1462, 1479, 1488, 1551, 1645, 1659, 1690, 2026, 3027, 3050, 3066, 3100, 3145, 3146, 3150, 3156, 3170, 3181, 3214, 3216, 3241
Zero-point energy: 137.7 kcal/mol
Entropy at 298.15 K (vibrations below 60 cm^-1 counted as 60): 488.0 J/(mol K)
Rotational constants (GHz): 1.151, 0.335, 0.282

## C=CCC=C=CCc1ccncc1, C12H13N

Frequencies (harmonic, cm-1): 25, 36, 43, 78, 110, 142, 178, 229, 295, 322, 340, 386, 415, 478, 548, 565, 577, 677, 710, 722, 748, 811, 840, 847, 893, 898, 924, 937, 941, 982, 1002, 1007, 1009, 1023, 1060, 1093, 1107, 1127, 1159, 1210, 1225, 1243, 1250, 1259, 1292, 1315, 1324, 1349, 1375, 1445, 1451, 1466, 1478, 1486, 1531, 1609, 1647, 1697, 2028, 3025, 3038, 3064, 3082, 3139, 3141, 3146, 3149, 3168, 3169, 3187, 3192, 3233
Zero-point energy: 135.4 kcal/mol
Entropy at 298.15 K (vibrations below 60 cm^-1 counted as 60): 469.8 J/(mol K)
Rotational constants (GHz): 1.491, 0.422, 0.341